**Vibrations (computed, isolated molecules, harmonic)**

**FC(F)(F)c1coc(Br)n1, C4HBrF3NO**

Frequencies (harmonic, cm-1): 45, 105, 118, 222, 264, 292, 412, 422, 475, 554, 598, 668, 728, 757, 813, 949, 974, 1124, 1136, 1189, 1210, 1215, 1317, 1395, 1547, 1657, 3312
Zero-point energy: 33.6 kcal/mol
Entropy at 298.15 K (vibrations below 60 cm^-1 counted as 60): 393.7 J/(mol K)
Rotational constants (GHz): 2.876, 0.398, 0.372

**CSC[Si](C)(C)c1cc2cnnc(C(C)=O)c2c(C)c1B(O)O, C15H21BN2O3SSi**

Frequencies (harmonic, cm-1): 22, 27, 48, 52, 62, 81, 95, 100, 115, 123, 137, 138, 156, 169, 174, 180, 184, 187, 200, 202, 214, 232, 249, 265, 268, 293, 296, 308, 336, 356, 367, 432, 487, 514, 519, 529, 556, 563, 578, 612, 627, 640, 647, 672, 681, 696, 709, 720, 734, 738, 762, 775, 796, 822, 825, 835, 851, 864, 898, 927, 952, 956, 978, 983, 996, 1010, 1020, 1046, 1054, 1067, 1097, 1112, 1125, 1171, 1190, 1220, 1240, 1291, 1299, 1340, 1347, 1356, 1357, 1371, 1390, 1395, 1422, 1428, 1436, 1446, 1458, 1464, 1464, 1471, 1471, 1475, 1477, 1479, 1489, 1496, 1514, 1570, 1600, 1631, 1765, 3025, 3027, 3028, 3043, 3044, 3046, 3087, 3107, 3110, 3116, 3117, 3122, 3123, 3134, 3139, 3146, 3164, 3169, 3172, 3660, 3888
Zero-point energy: 215.9 kcal/mol
Entropy at 298.15 K (vibrations below 60 cm^-1 counted as 60): 715.0 J/(mol K)
Rotational constants (GHz): 0.346, 0.146, 0.134

**CS[C@@H]1COC(=O)[C@@H]1CN, C6H11NO2S**

Frequencies (harmonic, cm-1): 79, 102, 117, 172, 186, 198, 213, 245, 266, 330, 373, 452, 574, 588, 639, 718, 736, 766, 835, 868, 944, 955, 977, 993, 1011, 1068, 1074, 1092, 1159, 1175, 1199, 1221, 1248, 1295, 1306, 1327, 1361, 1369, 1397, 1432, 1479, 1489, 1505, 1526, 1664, 1845, 3019, 3030, 3050, 3054, 3105, 3107, 3136, 3142, 3150, 3502, 3590
Zero-point energy: 109.3 kcal/mol
Entropy at 298.15 K (vibrations below 60 cm^-1 counted as 60): 420.6 J/(mol K)
Rotational constants (GHz): 1.276, 1.187, 0.840

**CS[C@@H]1COC(=O)[C@H]1CN, C6H11NO2S**

Frequencies (harmonic, cm-1): 47, 68, 110, 138, 163, 191, 202, 220, 288, 311, 354, 455, 535, 583, 642, 728, 740, 812, 849, 889, 941, 973, 983, 989, 995, 1060, 1081, 1111, 1144, 1188, 1198, 1218, 1244, 1319, 1323, 1349, 1363, 1377, 1401, 1426, 1478, 1492, 1504, 1529, 1662, 1842, 3020, 3031, 3046, 3058, 3072, 3092, 3133, 3140, 3149, 3511, 3601
Zero-point energy: 109.2 kcal/mol
Entropy at 298.15 K (vibrations below 60 cm^-1 counted as 60): 432.3 J/(mol K)
Rotational constants (GHz): 1.826, 0.813, 0.644

**C=C/C=C/C=N, C5H7N**

Frequencies (harmonic, cm-1): 96, 148, 213, 269, 372, 438, 581, 641, 786, 906, 932, 963, 978, 1033, 1083, 1099, 1176, 1250, 1280, 1321, 1326, 1416, 1455, 1623, 1672, 1692, 3045, 3141, 3150, 3166, 3178, 3248, 3474
Zero-point energy: 67.4 kcal/mol
Entropy at 298.15 K (vibrations below 60 cm^-1 counted as 60): 331.1 J/(mol K)
Rotational constants (GHz): 28.220, 1.352, 1.290

**C=C/C=C\C=N, C5H7N**

Frequencies (harmonic, cm-1): 101, 158, 175, 328, 359, 426, 630, 698, 785, 873, 917, 935, 988, 1028, 1032, 1096, 1151, 1247, 1286, 1325, 1383, 1432, 1473, 1610, 1662, 1688, 3077, 3149, 3156, 3184, 3191, 3247, 3473
Zero-point energy: 67.6 kcal/mol
Entropy at 298.15 K (vibrations below 60 cm^-1 counted as 60): 331.7 J/(mol K)
Rotational constants (GHz): 15.193, 1.601, 1.448